**Conformers (computed, isolated molecules, atoms numbered as in the SMILES, hydrogens last, from a machine-learned potential, ±0.004 eV)**

**O=C(Nc1ccnnc1S)Nc1cnnc2c1CCCCC2**

{"conformer": "1", "shape": "O1-C2-N3-C4 -3°; C2-N3-C4-C5 -14°; N8-C9-S10-H26 -11°; O1-C2-N11-C12 -179°; C2-N11-C12-C13 -61°", "energy_above_the_lowest_ev": 0.000}
{"conformer": "2", "shape": "O1-C2-N3-C4 -7°; C2-N3-C4-C5 -8°; N8-C9-S10-H26 -9°; O1-C2-N11-C12 177°; C2-N11-C12-C13 -54°", "energy_above_the_lowest_ev": 0.001}
{"conformer": "3", "shape": "O1-C2-N3-C4 0°; C2-N3-C4-C5 4°; N8-C9-S10-H26 12°; O1-C2-N11-C12 9°; C2-N11-C12-C13 120°", "energy_above_the_lowest_ev": 0.005}
{"conformer": "4", "shape": "O1-C2-N3-C4 6°; C2-N3-C4-C5 8°; N8-C9-S10-H26 10°; O1-C2-N11-C12 1°; C2-N11-C12-C13 33°", "energy_above_the_lowest_ev": 0.025}
{"conformer": "5", "shape": "O1-C2-N3-C4 2°; C2-N3-C4-C5 2°; N8-C9-S10-H26 1°; O1-C2-N11-C12 -1°; C2-N11-C12-C13 1°", "energy_above_the_lowest_ev": 0.033}

**CC(=O)CCC(=N)c1ccc(Cl)cc1**

{"conformer": "1", "shape": "C1-C2-C4-C5 152°; C2-C4-C5-C6 -66°; C4-C5-C6-N7 -8°; C5-C6-C8-C9 29°", "energy_above_the_lowest_ev": 0.000}
{"conformer": "2", "shape": "C1-C2-C4-C5 -164°; C2-C4-C5-C6 74°; C4-C5-C6-N7 -98°; C5-C6-C8-C9 3°", "energy_above_the_lowest_ev": 0.036}
{"conformer": "3", "shape": "C1-C2-C4-C5 -164°; C2-C4-C5-C6 73°; C4-C5-C6-N7 -100°; C5-C6-C8-C9 7°", "energy_above_the_lowest_ev": 0.036}
{"conformer": "4", "shape": "C1-C2-C4-C5 177°; C2-C4-C5-C6 177°; C4-C5-C6-N7 -8°; C5-C6-C8-C9 28°", "energy_above_the_lowest_ev": 0.045}
{"conformer": "5", "shape": "C1-C2-C4-C5 -170°; C2-C4-C5-C6 -175°; C4-C5-C6-N7 -107°; C5-C6-C8-C9 15°", "energy_above_the_lowest_ev": 0.048}

**C[S@](=O)CCC#N**

{"conformer": "1", "shape": "C1-S2-C4-C5 171°; S2-C4-C5-C6 -178°", "energy_above_the_lowest_ev": 0.000}
{"conformer": "2", "shape": "C1-S2-C4-C5 71°; S2-C4-C5-C6 -90°", "energy_above_the_lowest_ev": 0.001}
{"conformer": "3", "shape": "C1-S2-C4-C5 172°; S2-C4-C5-C6 72°", "energy_above_the_lowest_ev": 0.014}
{"conformer": "4", "shape": "C1-S2-C4-C5 71°; S2-C4-C5-C6 169°", "energy_above_the_lowest_ev": 0.023}
{"conformer": "5", "shape": "C1-S2-C4-C5 -88°; S2-C4-C5-C6 72°", "energy_above_the_lowest_ev": 0.069}

**NC[C@H]1NC(=O)[C@H]1OC(F)(F)F**

{"conformer": "1", "shape": "H13-N1-C2-C3 76°; N1-C2-C3-N4 63°; C5-C7-O8-C9 -162°; C7-O8-C9-F10 -176°", "energy_above_the_lowest_ev": 0.000}
{"conformer": "2", "shape": "H13-N1-C2-C3 58°; N1-C2-C3-N4 -44°; C5-C7-O8-C9 -157°; C7-O8-C9-F10 64°", "energy_above_the_lowest_ev": 0.033}
{"conformer": "3", "shape": "H13-N1-C2-C3 57°; N1-C2-C3-N4 64°; C5-C7-O8-C9 -160°; C7-O8-C9-F10 -176°", "energy_above_the_lowest_ev": 0.067}

**CN(CB(O)O)C(=O)CS(C)(=O)=O**

{"conformer": "1", "shape": "C1-N2-C3-B4 87°; N2-C3-B4-O5 -179°; C3-B4-O5-H19 -180°; C3-B4-O6-H20 2°; C1-N2-C7-O8 -171°; hydrogen bond O6-H···O13 1.93 Å", "energy_above_the_lowest_ev": 0.000}
{"conformer": "2", "shape": "C1-N2-C3-B4 87°; N2-C3-B4-O5 179°; C3-B4-O5-H19 -2°; C3-B4-O6-H20 3°; C1-N2-C7-O8 -171°; hydrogen bond O6-H···O13 1.94 Å", "energy_above_the_lowest_ev": 0.126}
{"conformer": "3", "shape": "C1-N2-C3-B4 -99°; N2-C3-B4-O5 59°; C3-B4-O5-H19 -165°; C3-B4-O6-H20 171°; C1-N2-C7-O8 -6°", "energy_above_the_lowest_ev": 0.289}

**Cc1nnc(S(=O)(=O)C2CCCC2)cc1Oc1cncnn1**

{"conformer": "1", "shape": "N4-C5-S6-O7 -72°; C5-S6-C9-C10 63°; C14-C15-O16-C17 107°; C15-O16-C17-C18 178°", "energy_above_the_lowest_ev": 0.000}
{"conformer": "2", "shape": "N4-C5-S6-O7 159°; C5-S6-C9-C10 173°; C14-C15-O16-C17 109°; C15-O16-C17-C18 177°", "energy_above_the_lowest_ev": 0.000}
{"conformer": "3", "shape": "N4-C5-S6-O7 151°; C5-S6-C9-C10 64°; C14-C15-O16-C17 -113°; C15-O16-C17-C18 -177°", "energy_above_the_lowest_ev": 0.019}